Enthalpies of isomers (calculated, gas phase, 298.15 K, ±0.3 kcal/mol):

C13H17F2N3O:

isomer,ΔH relative to the lowest isomer listed (kcal/mol)
NCCC[C@]1(C(F)F)CNc2c(/C=N/O)cccc21,0.0
NCCC[C@]1(C(F)F)CNc2c(/C=N\O)cccc21,4.0

C10H12BNO3:

isomer,ΔH relative to the lowest isomer listed (kcal/mol)
C=CO[C@H](/C=C/B(O)O)c1ccncc1,0.0
C=CO[C@H](/C=C\B(O)O)c1ccncc1,0.1